Reaction energies (computed, gas phase, 298.15 K, ±0.03 eV)

reaction: heat of reaction (eV), Gibbs energy of reaction (eV)
OCC=COC[SiH3] + O ⇌ OCC(O)COC[SiH3]: -0.433, 0.062
OCC=COC[SiH3] + ClCl ⇌ OCC=COC([SiH3])Cl + Cl: -1.294, -1.265
OCC=COC[SiH3] ⇌ O=CC=COC[SiH3] + [H][H]: 0.514, 0.150
OCC=COC[SiH3] + O ⇌ OCCC(O)OC[SiH3]: -0.726, -0.221
C#CC(C=C)OC=C + C=CC=C ⇌ C#CC(C=C)OC1CC=CCC1: -1.671, -1.046
C#CC(C=C)OC=C + O ⇌ C#CC(C=C)OC(C)O: -0.774, -0.302
C#CC(C=C)OC=C + BrBr ⇌ C#CC(OC=C)C(Br)CBr: -1.227, -0.724
C#CC(C=C)OC=C + Cl ⇌ C#CC(OC=C)C(C)Cl: -0.775, -0.309
C#CC(C=C)OC=CC(N)=O + [H][H] ⇌ C#CC(CC)OC=CC(N)=O: -1.424, -1.045
C#CC(C=C)OC=CC(N)=O + ClCl ⇌ C#CC(Cl)(C=C)OC=CC(N)=O + Cl: -1.214, -1.199
C#CC(C=C)OC=CC(N)=O + BrBr ⇌ C#CC(OC=CC(N)=O)C(Br)CBr: -1.223, -0.710
C#CC(C=C)OC=CC(N)=O + C=CC=C ⇌ C#CC(OC=CC(N)=O)C1CC=CCC1: -1.801, -1.162
C#CC=COC(C=C)C(=O)O ⇌ C#CC=COCC=C + O=C=O: -0.389, -0.851
C#CC=COC(C=C)C(=O)O + Br ⇌ C#CC(Br)COC(C=C)C(=O)O: -0.384, 0.083
C#CC=COC(C=C)C(=O)O + C ⇌ C#C + C=CC(OC=CC)C(=O)O: 0.377, 0.360
C#CC=COC(C=C)C(=O)O + Cl ⇌ C#CC=COC(CCCl)C(=O)O: -0.727, -0.251
C#CC=COC(C=C)SC + ClCl ⇌ C#CC=COC(C=C)SCCl + Cl: -1.118, -1.072
C#CC=COC(C=C)SC + Br ⇌ C#CC=COC(SC)C(C)Br: -0.714, -0.243
C#CC=COC(C=C)SC + C=CC=C ⇌ C#CC=COC(SC)C1CC=CCC1: -1.739, -1.098
C#CC=COC(C=C)SC + ClCl ⇌ C#CC=COC(Cl)(C=C)SC + Cl: -1.271, -1.237
C#CC=COC(C=C)[N+](=O)[O-] + BrBr ⇌ C#CC(Br)C(Br)OC(C=C)[N+](=O)[O-]: -0.934, -0.418
C#CC=COC(C=C)[N+](=O)[O-] + C=CC=C ⇌ C#CC1CC=CCC1OC(C=C)[N+](=O)[O-]: -1.754, -1.096
C#CC=COC(C=C)[N+](=O)[O-] + C ⇌ C#CC=COC(C)[N+](=O)[O-] + C=C: 0.107, 0.094
C#CC=COC(C=C)[N+](=O)[O-] + O ⇌ C#CC(O)COC(C=C)[N+](=O)[O-]: -0.271, 0.276
C#CCC(C=C)OC=COC(C)=O + O ⇌ C#CCC(C=C)OC=CO + CC(=O)O: 0.009, -0.050
C#CCC(C=C)OC=COC(C)=O + Br ⇌ C#CCC(C=C)OC(Br)COC(C)=O: -0.849, -0.348
C#CCC(C=C)OC=COC(C)=O + C=CC=C ⇌ C#CCC(OC=COC(C)=O)C1CC=CCC1: -1.760, -1.086
C#CCC(C=C)OC=COC(C)=O + Cl ⇌ C#CCC(OC=COC(C)=O)C(C)Cl: -0.707, -0.202
C=CC(Br)OC=CN(C)C + O ⇌ C=CC(Br)OC(O)CN(C)C: -0.708, -0.199
C=CC(Br)OC=CN(C)C + BrBr ⇌ C=CC(Br)OC(Br)C(Br)N(C)C: -1.359, -0.839
C=CC(Br)OC=CN(C)C + ClCl ⇌ C=CC(Br)OC=CN(C)CCl + Cl: -1.411, -1.363
C=CC(Br)OC=CN(C)C + Cl ⇌ C=CC(Br)OCC(Cl)N(C)C: -0.750, -0.276